Conformers, calculated (isolated molecules, atoms numbered as in the SMILES, hydrogens last, machine-learned potential, ±0.004 eV):

**O=C(O)[C@@H]1C[C@@H]2CCS[C@@H]2[C@H](/C=C\Nc2cccc3[nH]ncc23)C1**

conformer	shape	relative energy (eV)
1	O1-C2-O3-H25 1°; O1-C2-C4-C5 14°; C10-C11-C12-C13 20°; C12-C13-N14-C15 171°; C13-N14-C15-C16 -24°; C2 on C4 equatorial; C7 on C6 equatorial; S9 on C10 axial; C12 on C11 equatorial	0.000
2	O1-C2-O3-H25 0°; O1-C2-C4-C5 111°; C10-C11-C12-C13 145°; C12-C13-N14-C15 -167°; C13-N14-C15-C16 10°; C2 on C4 equatorial; C7 on C6 equatorial; S9 on C10 axial; C12 on C11 equatorial	0.019
3	O1-C2-O3-H25 0°; O1-C2-C4-C5 110°; C10-C11-C12-C13 93°; C12-C13-N14-C15 173°; C13-N14-C15-C16 147°; C2 on C4 equatorial; C7 on C6 equatorial; S9 on C10 axial; C12 on C11 equatorial	0.057
4	O1-C2-O3-H25 -1°; O1-C2-C4-C5 -137°; C10-C11-C12-C13 150°; C12-C13-N14-C15 -180°; C13-N14-C15-C16 -146°; C2 on C4 equatorial; C7 on C6 equatorial; S9 on C10 axial; C12 on C11 equatorial	0.067

**O=C(O)[C@@H]1C[C@@H]2CCS[C@H]2[C@H](/C=C/Nc2cccc3[nH]ncc23)C1**

conformer	shape	relative energy (eV)
1	O1-C2-O3-H25 1°; O1-C2-C4-C5 20°; C10-C11-C12-C13 116°; C12-C13-N14-C15 -161°; C13-N14-C15-C16 5°; C2 on C4 equatorial; C7 on C6 equatorial; S9 on C10 equatorial; C12 on C11 equatorial	0.000
2	O1-C2-O3-H25 0°; O1-C2-C4-C5 105°; C10-C11-C12-C13 114°; C12-C13-N14-C15 160°; C13-N14-C15-C16 -6°; C2 on C4 equatorial; C7 on C6 equatorial; S9 on C10 equatorial; C12 on C11 equatorial	0.003
3	O1-C2-O3-H25 -1°; O1-C2-C4-C5 105°; C10-C11-C12-C13 -9°; C12-C13-N14-C15 -156°; C13-N14-C15-C16 5°; C2 on C4 equatorial; C7 on C6 equatorial; S9 on C10 equatorial; C12 on C11 equatorial	0.006
4	O1-C2-O3-H25 -1°; O1-C2-C4-C5 103°; C10-C11-C12-C13 109°; C12-C13-N14-C15 -166°; C13-N14-C15-C16 9°; C2 on C4 equatorial; C7 on C6 equatorial; S9 on C10 equatorial; C12 on C11 equatorial	0.006
5	O1-C2-O3-H25 0°; O1-C2-C4-C5 -120°; C10-C11-C12-C13 115°; C12-C13-N14-C15 -165°; C13-N14-C15-C16 7°; C2 on C4 equatorial; C7 on C6 equatorial; S9 on C10 equatorial; C12 on C11 equatorial	0.030

**O=C(O)[C@@H]1C[C@@H](CCO)[C@@H](O)C1**

conformer	shape	relative energy (eV)
1	O1-C2-O3-H13 -1°; O1-C2-C4-C5 86°; C5-C6-C7-C8 174°; C6-C7-C8-O9 -74°; C7-C8-O9-H22 176°; hydrogen bond O11-H···O9 2.04 Å	0.000
2	O1-C2-O3-H13 1°; O1-C2-C4-C5 17°; C5-C6-C7-C8 175°; C6-C7-C8-O9 -75°; C7-C8-O9-H22 177°; hydrogen bond O11-H···O9 2.03 Å	0.001
3	O1-C2-O3-H13 -1°; O1-C2-C4-C5 95°; C5-C6-C7-C8 176°; C6-C7-C8-O9 -67°; C7-C8-O9-H22 -13°; hydrogen bond O9-H···O11 2.07 Å	0.076
4	O1-C2-O3-H13 -1°; O1-C2-C4-C5 92°; C5-C6-C7-C8 -179°; C6-C7-C8-O9 176°; C7-C8-O9-H22 62°	0.136
5	O1-C2-O3-H13 -1°; O1-C2-C4-C5 93°; C5-C6-C7-C8 -178°; C6-C7-C8-O9 -178°; C7-C8-O9-H22 -61°	0.150

**O=C(O)[C@@H]1C[C@@H](CCO)[C@H](O)C1**

conformer	shape	relative energy (eV)
1	O1-C2-O3-H13 1°; O1-C2-C4-C5 13°; C5-C6-C7-C8 -177°; C6-C7-C8-O9 -72°; C7-C8-O9-H22 -66°; hydrogen bond O11-H···O9 1.86 Å	0.000
2	O1-C2-O3-H13 1°; O1-C2-C4-C5 -86°; C5-C6-C7-C8 173°; C6-C7-C8-O9 50°; C7-C8-O9-H22 -78°; hydrogen bond O9-H···O11 2.09 Å	0.056
3	O1-C2-O3-H13 -1°; O1-C2-C4-C5 90°; C5-C6-C7-C8 -173°; C6-C7-C8-O9 179°; C7-C8-O9-H22 66°; hydrogen bond O11-H···O1 2.05 Å	0.058
4	O1-C2-O3-H13 -1°; O1-C2-C4-C5 90°; C5-C6-C7-C8 -63°; C6-C7-C8-O9 -177°; C7-C8-O9-H22 -60°; hydrogen bond O11-H···O1 2.04 Å	0.078
5	O1-C2-O3-H13 -1°; O1-C2-C4-C5 92°; C5-C6-C7-C8 -170°; C6-C7-C8-O9 67°; C7-C8-O9-H22 67°; hydrogen bond O11-H···O1 2.05 Å	0.079

**O=C(O)[C@@H]1C[C@@H](OC(F)(F)F)CCO1**

conformer	shape	relative energy (eV)
1	O1-C2-O3-H15 1°; O1-C2-C4-C5 -10°; C5-C6-O7-C8 -138°; C6-O7-C8-F9 -58°; C2 on C4 equatorial; O7 on C6 axial	0.000
2	O1-C2-O3-H15 1°; O1-C2-C4-C5 -10°; C5-C6-O7-C8 -102°; C6-O7-C8-F9 178°; C2 on C4 equatorial; O7 on C6 axial	0.002
3	O1-C2-O3-H15 0°; O1-C2-C4-C5 111°; C5-C6-O7-C8 -103°; C6-O7-C8-F9 -63°; C2 on C4 equatorial; O7 on C6 axial	0.004
4	O1-C2-O3-H15 0°; O1-C2-C4-C5 110°; C5-C6-O7-C8 -135°; C6-O7-C8-F9 63°; C2 on C4 equatorial; O7 on C6 axial	0.004
5	O1-C2-O3-H15 0°; O1-C2-C4-C5 113°; C5-C6-O7-C8 -68°; C6-O7-C8-F9 80°; C2 on C4 equatorial; O7 on C6 axial	0.035

**O=C(O)[C@@H]1C[C@H](OC(F)(F)F)CCO1**

conformer	shape	relative energy (eV)
1	O1-C2-O3-H15 180°; O1-C2-C4-C5 -55°; C5-C6-O7-C8 137°; C6-O7-C8-F9 -64°; C2 on C4 equatorial; O7 on C6 equatorial; hydrogen bond O3-H···O14 1.90 Å	0.000
2	O1-C2-O3-H15 180°; O1-C2-C4-C5 -56°; C5-C6-O7-C8 100°; C6-O7-C8-F9 -58°; C2 on C4 equatorial; O7 on C6 equatorial; hydrogen bond O3-H···O14 1.91 Å	0.003
3	O1-C2-O3-H15 180°; O1-C2-C4-C5 -56°; C5-C6-O7-C8 67°; C6-O7-C8-F9 164°; C2 on C4 equatorial; O7 on C6 equatorial; hydrogen bond O3-H···O14 1.91 Å	0.032
4	O1-C2-O3-H15 -1°; O1-C2-C4-C5 128°; C5-C6-O7-C8 133°; C6-O7-C8-F9 57°; C2 on C4 axial; O7 on C6 axial	0.059
5	O1-C2-O3-H15 -1°; O1-C2-C4-C5 108°; C5-C6-O7-C8 103°; C6-O7-C8-F9 -178°; C2 on C4 equatorial; O7 on C6 equatorial	0.077